# Bonds broken and formed, computed (gas phase, 298.15 K, bond dissociation enthalpies in kJ/mol, machine-learned potential, ±2 kJ/mol)

N#Cc1csc(C(=O)O)n1 + [H][H] -> N#Cc1csc(C=O)n1 + O: ΔH 10 kJ/mol
  broken: C-O in N#Cc1csc(C(=O)O)n1 462, H-H in [H][H] 435
  formed: C-H in N#Cc1csc(C=O)n1 391, O-H in O 496

N#Cc1csc(C(F)(F)F)n1 + [H][H] -> N#Cc1cscn1 + FC(F)F: ΔH -46 kJ/mol
  broken: C-C in N#Cc1csc(C(F)(F)F)n1 436, H-H in [H][H] 435
  formed: C-H in N#Cc1cscn1 471, C-H in FC(F)F 446